## Computed enthalpies of homolysis (gas phase, 298.15 K, ±0.03 eV)

### CCC(=O)C=CCC=O

| bond | radicals formed | enthalpy of homolysis (eV) |
| --- | --- | --- |
| C-C | [CH3] + [CH2]C(=O)C=CCC=O | 3.678 |
| C-C | [CH2]C + O=[C]C=CCC=O | 3.636 |
| C-C | CC[C]=O + [CH]=CCC=O | 4.178 |
| C-C | [CH]=CC(=O)CC + [CH2]C=O | 4.052 |
| C-C | [CH2]C=CC(=O)CC + [CH]=O | 2.837 |
| C-H | [CH2]CC(=O)C=CCC=O + [H] | 4.413 |
| C-H | C[CH]C(=O)C=CCC=O + [H] | 3.936 |
| C-H | CCC(=O)[C]=CCC=O + [H] | 4.781 |
| C-H | CCC(=O)C=[C]CC=O + [H] | 4.683 |
| C-H | CCC(=O)C=C[CH]C=O + [H] | 3.379 |
| C-H | CCC(=O)C=CC[C]=O + [H] | 3.878 |

### Brc1ccc(Cc2ccccc2)cc1

| bond | radicals formed | enthalpy of homolysis (eV) |
| --- | --- | --- |
| C-Br | [Br] + [c]1ccc(Cc2ccccc2)cc1 | 3.574 |
| C-C | Brc1cc[c]cc1 + [CH2]c1ccccc1 | 3.957 |
| C-C | [CH2]c1ccc(Br)cc1 + [c]1ccccc1 | 3.917 |
| C-H | Brc1[c]cc(Cc2ccccc2)cc1 + [H] | 4.938 |
| C-H | Brc1c[c]c(Cc2ccccc2)cc1 + [H] | 4.884 |
| C-H | Brc1ccc([CH]c2ccccc2)cc1 + [H] | 3.594 |
| C-H | Brc1ccc(Cc2[c]cccc2)cc1 + [H] | 4.884 |
| C-H | Brc1ccc(Cc2c[c]ccc2)cc1 + [H] | 4.880 |
| C-H | Brc1ccc(Cc2cc[c]cc2)cc1 + [H] | 4.897 |

### C#Cc1cc(OC)cc(C(C)(C)NO)c1

| bond | radicals formed | enthalpy of homolysis (eV) |
| --- | --- | --- |
| C-C | [C]#C + COc1c[c]cc(C(C)(C)NO)c1 | 6.049 |
| C-O | C#Cc1c[c]cc(C(C)(C)NO)c1 + C[O] | 4.420 |
| C-O | C#Cc1cc([O])cc(C(C)(C)NO)c1 + [CH3] | 2.843 |
| C-C | C#Cc1c[c]cc(OC)c1 + C[C](C)NO | 4.202 |
| C-C | C#Cc1cc(OC)cc([C](C)NO)c1 + [CH3] | 3.297 |
| C-N | C#Cc1cc(OC)cc([C](C)C)c1 + [NH]O | 2.580 |
| N-O | C#Cc1cc(OC)cc(C(C)(C)[NH])c1 + [OH] | 2.762 |
| C-H | [C]#Cc1cc(OC)cc(C(C)(C)NO)c1 + [H] | 5.636 |
| C-H | C#Cc1[c]c(OC)cc(C(C)(C)NO)c1 + [H] | 4.952 |
| C-H | C#Cc1cc(O[CH2])cc(C(C)(C)NO)c1 + [H] | 4.241 |
| C-H | C#Cc1cc(OC)[c]c(C(C)(C)NO)c1 + [H] | 4.856 |
| C-H | C#Cc1cc(OC)cc(C([CH2])(C)NO)c1 + [H] | 4.424 |
| N-H | C#Cc1cc(OC)cc(C(C)(C)[N]O)c1 + [H] | 3.592 |
| O-H | C#Cc1cc(OC)cc(C(C)(C)N[O])c1 + [H] | 3.253 |
| C-H | C#Cc1[c]c(C(C)(C)NO)cc(OC)c1 + [H] | 4.938 |